Calculated bonds broken and formed (isolated molecules, 298.15 K, bond dissociation enthalpies in kJ/mol, ±1.7 kJ/mol)

ClC1CO1 + C -> CCl + C1CO1: ΔH 26 kJ/mol
  broken: Cl-C in ClC1CO1 373, C-H in C 438
  formed: Cl-C in CCl 350, C-H in C1CO1 435